# Bonds broken and formed, computed (isolated molecules, 298.15 K, bond dissociation enthalpies in kcal/mol, ±0.6 kcal/mol)

C=CN1CCC(OC(C)=O)CC1=O + bromine, BrBr -> CC(=O)OC1CCN(Br)C(=O)C1 + C=CBr
Broken: N-C in C=CN1CCC(OC(C)=O)CC1=O 107.8, Br-Br in bromine, BrBr 46.0
Formed: N-Br in CC(=O)OC1CCN(Br)C(=O)C1 54.0, C-Br in C=CBr 79.8
ΔH = 153.8 - 133.8 = 20.0 kcal/mol